Enthalpies of homolysis of C#CC(C)CCBr, calculated (gas phase, 298.15 K, machine-learned potential, ±0.019 eV)

bond: radicals formed | enthalpy of homolysis (eV)
C-H: [C]#CC(C)CCBr + hydrogen atom ([H]) | 5.772
C-C: [C]#C + C[CH]CCBr | 5.394
C-H: C#CC([CH2])CCBr + hydrogen atom ([H]) | 4.455
C-H: C#CC(C)C[CH]Br + hydrogen atom ([H]) | 4.301
C-H: C#CC(C)[CH]CBr + hydrogen atom ([H]) | 4.235
C-C: C#CC([CH2])C + [CH2]Br | 3.979
C-H: C#C[C](C)CCBr + hydrogen atom ([H]) | 3.809
C-C: C#C[CH]CCBr + methyl radical ([CH3]) | 3.440
C-C: C#C[CH]C + [CH2]CBr | 3.306
C-Br: C#CC(C)C[CH2] + bromine atom ([Br]) | 3.114